Tautomeric equilibria (calculated, gas phase, 298.15 K, ±0.013 to 0.03 eV)

tautomer A                    tautomer B                    ΔH (A to B) (eV)  ΔG (A to B) (eV)  B at equilibrium (%)
CC(CC=CO)S(C)(=O)=O           CC(CCC=O)S(C)(=O)=O           -0.362            -0.382            >99
CC(C)(CC(=N)O)CC(=O)Nc1cscn1  CC(C)(CC(N)=O)CC(=O)Nc1cscn1  -0.605            -0.615            >99
CC(C)(C=C(N)O)C=C(O)Nc1cscn1  CC(C)(CC(N)=O)CC(=O)Nc1cscn1  -2.333            -2.307            >99
CC(C)(CC(=N)O)CC(O)=Nc1cscn1  CC(C)(CC(N)=O)CC(=O)Nc1cscn1  -1.074            -1.077            >99
CC(C)(C=C(O)Nc1cscn1)CC(=N)O  CC(C)(CC(N)=O)CC(=O)Nc1cscn1  -1.794            -1.808            >99
C#Cn1c(=O)cc(O)[nH]c1=O       C#CN1C(=O)CC(=O)NC1=O         -0.370            -0.398            >99
C#Cn1c(O)nc(O)cc1=O           C#CN1C(=O)CC(=O)NC1=O         -0.631            -0.676            >99
C#Cn1c(O)cc(=O)nc1O           C#CN1C(=O)CC(=O)NC1=O         -1.141            -1.173            >99
C#CN1C(=O)CC(O)=NC1=O         C#CN1C(=O)CC(=O)NC1=O         -0.557            -0.569            >99
C=CCC(=O)OCC(=N)O             C=CCC(=O)OCC(N)=O             -0.513            -0.516            >99
C=CCC(=O)OC=C(N)O             C=CCC(=O)OCC(N)=O             -1.068            -1.059            >99
C=CC=C(O)OC=C(N)O             C=CCC(=O)OCC(N)=O             -1.931            -1.951            >99
C=CC=C(O)OCC(=N)O             C=CCC(=O)OCC(N)=O             -1.379            -1.392            >99
O=C1CSC=N1                    Oc1cscn1                      -0.064            -0.046            86
O=Cc1cccc(C=CC=C(O)O)c1       O=Cc1cccc(C=CCC(=O)O)c1       -0.827            -0.822            >99
CC=c1ccc(=C(C)O)cc1           CCc1ccc(C(C)=O)cc1            -1.249            -1.227            >99
CC=C1C=CC(C(C)=O)C=C1         CCc1ccc(C(C)=O)cc1            -1.277            -1.248            >99
C=C(O)c1ccc(CC)cc1            CCc1ccc(C(C)=O)cc1            -0.548            -0.563            >99
C=C(O)C1C=CC(=CC)C=C1         CCc1ccc(C(C)=O)cc1            -1.756            -1.753            >99
N#CC1C=C(O)N(C#N)CC1          N#CC1CCN(C#N)C(=O)C1          -0.750            -0.741            >99